## Computed dissociation curves (isolated molecules, molecules kept rigid in the shapes that they have in contact, zero with the same shapes far apart, ±0.4 kJ/mol)

### furan, c1ccoc1 and bromomethane, CBr, C···Br

distance (Å)  interaction energy (kJ/mol)
3.32          -5.1
3.52          -10.9
3.72          -12.3
3.92          -11.6
4.12          -10.1
4.42          -7.8
4.72          -5.7
5.22          -3.4
5.72          -2.1
6.72          -0.9
7.72          -0.5
9.72          -0.2

### N#C[C@@H]1CO1 and chlorobenzene, Clc1ccccc1, C···Cl

distance (Å)  interaction energy (kJ/mol)
3.42          -12.6
3.62          -20.1
3.82          -21.9
4.02          -20.9
4.22          -18.7
4.52          -15.1
4.82          -11.9
5.32          -7.8
5.82          -5.2
6.82          -2.5
7.82          -1.3
9.82          -0.5

### O/C=C/Br and phenol, Oc1ccccc1, H···O

distance (Å)  interaction energy (kJ/mol)
1.49          -9.7
1.69          -27.9
1.89          -31.7
2.09          -29.8
2.29          -25.8
2.59          -19.7
2.89          -14.7
3.39          -9.1
3.89          -5.8
4.89          -2.7
5.89          -1.4
7.89          -0.6

### C[C@@H]([SiH3])C=O and methanethiol, CS, C···S

distance (Å)  interaction energy (kJ/mol)
2.91          -8.6
3.11          -15.9
3.31          -17.6
3.51          -16.7
3.71          -14.8
4.01          -11.6
4.31          -8.9
4.81          -5.6
5.31          -3.6
6.31          -1.7
7.31          -1.0
9.31          -0.4

### OC1=CCCC1 and acetone, CC(C)=O, H···O

distance (Å)  interaction energy (kJ/mol)
1.44          -12.5
1.64          -32.8
1.84          -37.1
2.04          -34.9
2.24          -30.4
2.54          -23.2
2.84          -17.3
3.34          -10.5
3.84          -6.5
4.84          -2.9
5.84          -1.4
7.84          -0.5

### formate, O=C[O-] and fluoromethane, CF, O···C

distance (Å)  interaction energy (kJ/mol)
2.49          -34.8
2.69          -45.3
2.89          -47.7
3.09          -46.3
3.29          -43.2
3.59          -37.7
3.89          -32.4
4.39          -25.4
4.89          -20.3
5.89          -13.8
6.89          -9.9
8.89          -6.0